## Heats of reaction, calculated (gas phase, 298.15 K, ±0.02 eV)

{"reaction": "NC(=O)NC(N)=O + O (water) ⇌ NC(=O)O + NC(N)=O (urea)", "type": "hydrolysis of the C(=O)-N bond", "heat_of_reaction_ev": 0.089, "delta_g_ev": 0.053}
{"reaction": "NC(=O)NC(N)=O + O (water) ⇌ N (ammonia) + NC(=O)NC(=O)O", "type": "hydrolysis of the C(=O)-N bond", "heat_of_reaction_ev": 0.013, "delta_g_ev": 0.020}
{"reaction": "NC(=O)NC1CC1 + ClCl (chlorine) ⇌ NC(=O)NC1CC1Cl + Cl (hydrogen chloride)", "type": "chlorination of a saturated carbon", "heat_of_reaction_ev": -1.198, "delta_g_ev": -1.192}
{"reaction": "NC(=O)NC1CC1 + [H][H] (hydrogen) ⇌ CCCNC(N)=O", "type": "opening of the three-membered ring with hydrogen", "heat_of_reaction_ev": -1.566, "delta_g_ev": -1.246}
{"reaction": "NC(=O)NC1CC1 + ClCl (chlorine) ⇌ NC(=O)NC1(Cl)CC1 + Cl (hydrogen chloride)", "type": "chlorination of a saturated carbon", "heat_of_reaction_ev": -1.325, "delta_g_ev": -1.299}
{"reaction": "NC(=O)NC1CC1 + [H][H] (hydrogen) ⇌ CC(C)NC(N)=O", "type": "opening of the three-membered ring with hydrogen", "heat_of_reaction_ev": -1.686, "delta_g_ev": -1.352}
{"reaction": "NC(=O)NC1CO1 + ClCl (chlorine) ⇌ NC(=O)NC1(Cl)CO1 + Cl (hydrogen chloride)", "type": "chlorination of a saturated carbon", "heat_of_reaction_ev": -1.275, "delta_g_ev": -1.227}
{"reaction": "NC(=O)NC1CO1 + O (water) ⇌ NC(=O)O + NC1CO1 (aminooxirane)", "type": "hydrolysis of the C(=O)-N bond", "heat_of_reaction_ev": 0.015, "delta_g_ev": -0.029}
{"reaction": "NC(=O)NC1CO1 + O (water) ⇌ NC(=O)NC(O)CO", "type": "opening of the epoxide with water", "heat_of_reaction_ev": -1.248, "delta_g_ev": -0.747}
{"reaction": "NC(=O)NC1CO1 + ClCl (chlorine) ⇌ NC(=O)NC1OC1Cl + Cl (hydrogen chloride)", "type": "chlorination of a saturated carbon", "heat_of_reaction_ev": -1.308, "delta_g_ev": -1.277}